Calculated conformers (isolated molecules, atoms numbered as in the SMILES, hydrogens last, ±0.004 eV):

C=C[C@@H](N/C=C/C(C)=O)C(=O)OC:

conformer: shape, ΔE (eV)
- 1: C1-C2-C3-N4 128°; C2-C3-N4-C5 -79°; C3-N4-C5-C6 6°; C5-C6-C7-C8 0°; C2-C3-C10-O11 -110°, 0.000
- 2: C1-C2-C3-N4 -2°; C2-C3-N4-C5 -82°; C3-N4-C5-C6 7°; C5-C6-C7-C8 179°; C2-C3-C10-O11 67°, 0.026
- 3: C1-C2-C3-N4 122°; C2-C3-N4-C5 -62°; C3-N4-C5-C6 173°; C5-C6-C7-C8 179°; C2-C3-C10-O11 -105°, 0.048
- 4: C1-C2-C3-N4 120°; C2-C3-N4-C5 -67°; C3-N4-C5-C6 -173°; C5-C6-C7-C8 -1°; C2-C3-C10-O11 -119°, 0.082

C=C[C@@H](N/C=C\C(C)=O)C(=O)OC:

- 1: C1-C2-C3-N4 123°; C2-C3-N4-C5 -71°; C3-N4-C5-C6 174°; C5-C6-C7-C8 -180°; C2-C3-C10-O11 -100°; hydrogen bond N4-H···O9 1.95 Å, 0.000
- 2: C1-C2-C3-N4 6°; C2-C3-N4-C5 67°; C3-N4-C5-C6 -176°; C5-C6-C7-C8 -179°; C2-C3-C10-O11 -110°; hydrogen bond N4-H···O9 1.85 Å, 0.002
- 3: C1-C2-C3-N4 130°; C2-C3-N4-C5 -139°; C3-N4-C5-C6 -172°; C5-C6-C7-C8 178°; C2-C3-C10-O11 -85°; hydrogen bond N4-H···O9 1.90 Å, 0.042
- 4: C1-C2-C3-N4 116°; C2-C3-N4-C5 -49°; C3-N4-C5-C6 -168°; C5-C6-C7-C8 178°; C2-C3-C10-O11 18°; hydrogen bond N4-H···O9 1.90 Å, 0.043
- 5: C1-C2-C3-N4 119°; C2-C3-N4-C5 -130°; C3-N4-C5-C6 -177°; C5-C6-C7-C8 -179°; C2-C3-C10-O11 -38°; hydrogen bond N4-H···O9 1.89 Å, 0.049

Cc1ccc2ccc(CO)nc2c1:

- 1: C7-C8-C9-O10 -178°; C8-C9-O10-H23 -2°; hydrogen bond O10-H···N11 1.98 Å, 0.000
- 2: C7-C8-C9-O10 2°; C8-C9-O10-H23 -178°, 0.136

CC#C[C@@H](CC#N)N=O:

- 1: C3-C4-C5-C6 -65°; C3-C4-N8-O9 -121°, 0.000
- 2: C3-C4-C5-C6 -172°; C3-C4-N8-O9 -117°, 0.006
- 3: C3-C4-C5-C6 51°; C3-C4-N8-O9 112°, 0.056

C=CC(C=C)N/C=C/OC:

- 1: C1-C2-C3-C4 -121°; C2-C3-C4-C5 119°; C2-C3-N6-C7 -173°; C3-N6-C7-C8 125°; C7-C8-O9-C10 3°, 0.000
- 2: C1-C2-C3-C4 115°; C2-C3-C4-C5 -11°; C2-C3-N6-C7 -64°; C3-N6-C7-C8 125°; C7-C8-O9-C10 3°, 0.027
- 3: C1-C2-C3-C4 109°; C2-C3-C4-C5 -10°; C2-C3-N6-C7 64°; C3-N6-C7-C8 13°; C7-C8-O9-C10 2°, 0.047
- 4: C1-C2-C3-C4 125°; C2-C3-C4-C5 -10°; C2-C3-N6-C7 69°; C3-N6-C7-C8 -142°; C7-C8-O9-C10 -2°, 0.076

C=CC(C=C)N/C=C\OC:

- 1: C1-C2-C3-C4 117°; C2-C3-C4-C5 -12°; C2-C3-N6-C7 -69°; C3-N6-C7-C8 143°; C7-C8-O9-C10 152°, 0.000
- 2: C1-C2-C3-C4 121°; C2-C3-C4-C5 -118°; C2-C3-N6-C7 176°; C3-N6-C7-C8 -143°; C7-C8-O9-C10 -153°, 0.005
- 3: C1-C2-C3-C4 108°; C2-C3-C4-C5 113°; C2-C3-N6-C7 -176°; C3-N6-C7-C8 145°; C7-C8-O9-C10 157°, 0.006
- 4: C1-C2-C3-C4 106°; C2-C3-C4-C5 112°; C2-C3-N6-C7 -73°; C3-N6-C7-C8 -147°; C7-C8-O9-C10 -169°, 0.019
- 5: C1-C2-C3-C4 119°; C2-C3-C4-C5 -11°; C2-C3-N6-C7 62°; C3-N6-C7-C8 -145°; C7-C8-O9-C10 -164°, 0.020